# Heats of reaction, calculated (isolated molecules, 298.15 K, machine-learned potential, ±0.7 kcal/mol)

reaction                                               type                                reaction enthalpy (kcal/mol)  Gibbs energy of reaction (kcal/mol)
O=C(O)CCC(=O)C1CO1 + ClCl ⇌ O=C(O)CCC(=O)C1OC1Cl + Cl  chlorination of a saturated carbon  -27.7                         -27.1